Distorted molecules: calculated positions (Å) and forces (eV/Å, ±0.009); atoms in the order of the SMILES, hydrogens last

CC#CCN(C=O)COC(C)=O

Energy above the relaxed shape: 3.864 eV

{"atoms": ["C", "C", "C", "C", "N", "C", "O", "C", "O", "C", "C", "O", "H", "H", "H", "H", "H", "H", "H", "H", "H", "H", "H"],
 "positions": [[0.662, 0.362, 3.261], [-0.193, -0.097, 2.172], [-0.921, -0.464, 1.284], [-1.833, -0.891, 0.217], [-1.41, -0.643, -0.997], [-2.051, 0.992, -1.3], [-2.796, 1.572, -0.545], [-0.593, -0.85, -1.934], [0.719, -0.877, -1.357], [1.358, 0.316, -1.335], [2.619, 0.232, -0.534], [0.932, 1.299, -1.883], [0.434, 1.395, 3.516], [1.714, 0.302, 2.99], [0.508, -0.249, 4.149], [-1.773, -1.971, 0.084], [-2.853, -0.63, 0.494], [-1.712, 1.406, -2.257], [-0.579, -0.298, -2.87], [-0.819, -1.899, -2.107], [3.182, -0.657, -0.805], [2.344, 0.146, 0.516], [3.208, 1.127, -0.692]],
 "forces": [[0.021, -0.015, 0.016], [0.021, 0.051, 0.035], [0.024, 0.077, 0.548], [0.553, -3.923, 3.91], [-8.228, 12.77, -2.013], [-0.159, -0.855, 1.894], [1.41, -1.645, -1.252], [4.08, -4.856, -2.695], [2.191, 0.384, -0.458], [-0.056, -0.708, 0.128], [-0.002, 0.066, 0.021], [-0.13, 0.307, -0.127], [0.007, 0.015, 0.003], [0.003, 0.001, -0.002], [0.008, 0.006, -0.002], [-0.546, -1.136, 1.778], [-0.061, 0.285, -0.627], [0.199, -0.409, -0.111], [-0.59, 0.464, 0.349], [1.234, -0.9, -1.413], [-0.009, 0.003, -0.014], [0.007, 0.003, 0.014], [0.025, 0.014, 0.018]]}

COCBOC(C)=O

Energy above the relaxed shape: 0.457 eV

{"atoms": ["C", "O", "C", "B", "O", "C", "C", "O", "H", "H", "H", "H", "H", "H", "H", "H", "H"],
 "positions": [[-2.157, 2.342, 1.037], [-2.006, 1.378, 0.14], [-0.736, 0.718, 0.2], [-0.649, -0.403, -0.903], [0.392, -1.23, -1.099], [1.555, -1.249, -0.289], [2.469, -2.285, -0.74], [1.721, -0.456, 0.659], [-3.155, 2.771, 0.924], [-1.389, 3.086, 1.01], [-2.177, 1.915, 2.086], [0.069, 1.43, 0.142], [-0.665, 0.229, 1.164], [-1.544, -0.574, -1.644], [3.405, -2.264, -0.124], [2.054, -3.298, -0.62], [2.776, -2.112, -1.747]],
 "forces": [[-1.308, 0.65, 3.329], [0.679, -2.34, -2.756], [-1.042, -0.328, -0.15], [-0.825, 1.138, 0.31], [2.081, -0.776, 0.747], [-1.346, 3.038, 2.268], [1.973, -1.199, 1.313], [-0.488, -2.455, -2.916], [0.225, 0.274, -0.236], [0.529, 0.774, -0.107], [0.261, 0.396, -0.608], [0.486, 0.407, 0.023], [0.274, -0.097, 0.558], [-0.299, -0.074, -0.233], [-0.938, 0.131, -0.417], [-0.126, 0.497, -0.307], [-0.133, -0.037, -0.817]]}

O=C1OC[C@H](c2ccco2)[C@H]1c1ccc(Cl)cc1

Energy above the relaxed shape: 2.261 eV

{"atoms": ["O", "C", "O", "C", "C", "C", "C", "C", "C", "O", "C", "C", "C", "C", "C", "Cl", "C", "C", "H", "H", "H", "H", "H", "H", "H", "H", "H", "H", "H"],
 "positions": [[-0.708, 2.456, 2.613], [-0.541, 1.263, 2.39], [-0.913, 0.295, 3.173], [-0.601, -0.913, 2.731], [-0.436, -0.816, 1.233], [0.391, -1.773, 0.429], [0.002, -2.626, -0.623], [1.249, -3.356, -0.829], [2.201, -2.914, 0.008], [1.642, -1.964, 0.796], [0.067, 0.632, 1.113], [-0.071, 1.327, -0.211], [0.772, 1.211, -1.234], [0.591, 1.756, -2.378], [-0.608, 2.603, -2.703], [-0.913, 3.223, -4.208], [-1.507, 2.689, -1.684], [-1.279, 2.156, -0.397], [0.364, -1.282, 3.134], [-1.384, -1.702, 2.968], [-1.461, -0.757, 0.788], [-0.951, -2.696, -1.139], [1.32, -4.1, -1.495], [3.228, -3.099, 0.104], [1.19, 0.555, 1.407], [1.72, 0.572, -0.969], [1.294, 1.642, -3.223], [-2.384, 3.242, -1.887], [-1.994, 2.287, 0.301]],
 "forces": [[0.305, -2.262, -0.007], [0.141, 3.513, -2.465], [-1.642, 2.049, 3.104], [1.113, -5.599, -1.02], [-0.997, 1.168, -1.996], [-3.236, -0.866, -0.716], [2.418, 0.88, 1.999], [-1.664, 1.659, 0.7], [-1.492, 0.189, -0.299], [1.398, 0.695, 0.86], [2.664, 0.016, 1.172], [-5.588, 2.35, 3.22], [4.658, -4.075, 3.847], [-1.934, 4.2, -7.637], [3.089, -3.374, 2.658], [-0.029, 0.586, -1.451], [-0.134, 0.302, 1.117], [4.213, -2.01, -3.282], [-0.413, 0.262, 0.225], [0.802, 1.227, 0.053], [0.639, -0.503, 0.107], [0.38, 0.001, 0.272], [0.617, -2.453, -2.332], [0.933, -0.235, 0.314], [-1.407, 0.277, -0.593], [-1.661, 1.21, -1.028], [-0.299, -0.015, 0.688], [-0.961, 0.497, 0.102], [-1.914, 0.309, 2.387]]}

O=C(CO)OC(=O)C[SiH3]

Energy above the relaxed shape: 0.895 eV

{"atoms": ["O", "C", "C", "O", "O", "C", "O", "C", "Si", "H", "H", "H", "H", "H", "H", "H", "H"],
 "positions": [[0.113, -1.344, -1.316], [0.117, -0.069, -1.223], [1.083, 0.782, -2.075], [1.987, -0.136, -2.779], [-0.758, 0.756, -0.637], [-1.689, 0.168, 0.293], [-2.824, 0.616, 0.263], [-1.159, -0.702, 1.367], [0.258, 0.009, 2.354], [0.59, 1.442, -2.788], [1.621, 1.414, -1.404], [1.69, -0.965, -2.506], [-0.733, -1.645, 0.809], [-1.965, -1.033, 1.901], [1.415, 0.249, 1.423], [-0.269, 1.296, 2.975], [0.549, -0.85, 3.417]],
 "forces": [[-0.247, 4.815, 1.138], [0.406, -2.869, -2.656], [0.808, -2.205, -0.549], [-0.32, 3.573, 0.21], [-0.292, -1.609, 0.942], [-2.476, 2.023, 0.373], [2.287, -1.018, -0.274], [2.745, -1.624, -3.282], [-0.562, 2.007, -0.811], [-0.385, -0.348, 0.067], [0.643, 0.386, 0.506], [-0.676, -2.363, 0.577], [-0.595, 1.584, 1.054], [-1.97, -0.639, 1.618], [-0.366, -0.073, 0.421], [0.482, -0.511, -0.414], [0.514, -1.129, 1.076]]}